Deprotonation enthalpies (calculated, isolated molecules, 298.15 K, ±2 kJ/mol):

**CCc1nc(C(C)=O)co1**

{"ion_formed": "[CH2-]C(=O)c1coc(CC)n1", "atom": "C", "deprotonation_enthalpy_kj_per_mol": 1521}

**CCc1nc(CN)co1**

{"ion_formed": "CCc1nc(C[NH-])co1", "atom": "N", "deprotonation_enthalpy_kj_per_mol": 1654}